Bond dissociation enthalpies, computed (isolated molecules, 298.15 K, from a machine-learned potential, ±0.5 kcal/mol)

CC(CN)CCBr

bond: radicals formed; bond dissociation enthalpy (kcal/mol)
C-H: [CH2]C(CN)CCBr + [H] (hydrogen atom); 101.5
N-H: CC(C[NH])CCBr + [H] (hydrogen atom); 99.0
C-H: CC(CN)C[CH]Br + [H] (hydrogen atom); 98.2
C-H: C[C](CN)CCBr + [H] (hydrogen atom); 97.0
C-H: CC([CH]CBr)CN + [H] (hydrogen atom); 95.9
C-H: CC([CH]N)CCBr + [H] (hydrogen atom); 92.4
C-C: [CH2]C(C)CN + [CH2]Br; 90.0
C-C: [CH3] (methyl radical) + NC[CH]CCBr; 88.4
C-C: C[CH]CN + [CH2]CBr; 86.5
C-N: [CH2]C(C)CCBr + [NH2] (amino radical); 85.8
C-C: C[CH]CCBr + [CH2]N; 81.0
C-Br: [CH2]CC(C)CN + [Br] (bromine atom); 71.6

CC(CN)CCC(C)(C)C

C-H: [CH2]C(C)(C)CCC(C)CN + [H] (hydrogen atom); 102.2
C-H: [CH2]C(CN)CCC(C)(C)C + [H] (hydrogen atom); 101.2
N-H: CC(C[NH])CCC(C)(C)C + [H] (hydrogen atom); 99.1
C-H: CC(CN)C[CH]C(C)(C)C + [H] (hydrogen atom); 98.9
C-H: CC([CH]CC(C)(C)C)CN + [H] (hydrogen atom); 98.6
C-H: C[C](CN)CCC(C)(C)C + [H] (hydrogen atom); 97.0
C-H: CC([CH]N)CCC(C)(C)C + [H] (hydrogen atom); 92.0
C-C: [CH3] (methyl radical) + CC(C)(C)CC[CH]CN; 88.5
C-C: [CH2]C(C)CN + [CH2]C(C)(C)C; 88.3
C-C: C[CH]CN + [CH2]CC(C)(C)C; 87.0
C-C: C[C](C)CCC(C)CN + [CH3] (methyl radical); 86.8
C-N: [CH2]C(C)CCC(C)(C)C + [NH2] (amino radical); 85.6
C-C: [CH2]CC(C)CN + C[C](C)C (tert-butyl radical); 85.5
C-C: C[CH]CCC(C)(C)C + [CH2]N; 80.3

CC(CN)CCC(N)=O

N-H: CC(CN)CCC([NH])=O + [H] (hydrogen atom); 112.8
C-H: [CH2]C(CN)CCC(N)=O + [H] (hydrogen atom); 101.3
N-H: CC(C[NH])CCC(N)=O + [H] (hydrogen atom); 100.2
C-N: CC(CN)CC[C]=O + [NH2] (amino radical); 99.2
C-H: CC([CH]CC(N)=O)CN + [H] (hydrogen atom); 96.3
C-H: C[C](CN)CCC(N)=O + [H] (hydrogen atom); 95.1
C-H: CC([CH]N)CCC(N)=O + [H] (hydrogen atom); 93.1
C-H: CC(CN)C[CH]C(N)=O + [H] (hydrogen atom); 93.0
C-C: C[CH]CN + [CH2]CC(N)=O; 89.1
C-C: [CH2]CC(C)CN + N[C]=O; 88.2
C-C: [CH3] (methyl radical) + NC[CH]CCC(N)=O; 87.2
C-C: [CH2]C(C)CN + [CH2]C(N)=O; 86.9
C-N: [CH2]C(C)CCC(N)=O + [NH2] (amino radical); 86.1
C-C: C[CH]CCC(N)=O + [CH2]N; 81.7

CC(CN)CCCc1ccccc1

C-H: CC(CN)CCCc1cc[c]cc1 + [H] (hydrogen atom); 112.9
C-H: CC(CN)CCCc1c[c]ccc1 + [H] (hydrogen atom); 112.4
C-H: CC(CN)CCCc1[c]cccc1 + [H] (hydrogen atom); 112.2
C-C: [CH2]CCC(C)CN + [c]1ccccc1 (phenyl radical); 103.1
C-H: [CH2]C(CN)CCCc1ccccc1 + [H] (hydrogen atom); 101.2
N-H: CC(C[NH])CCCc1ccccc1 + [H] (hydrogen atom); 99.2
C-H: CC([CH]CCc1ccccc1)CN + [H] (hydrogen atom); 98.1
C-H: CC(CN)C[CH]Cc1ccccc1 + [H] (hydrogen atom); 98.1
C-H: C[C](CN)CCCc1ccccc1 + [H] (hydrogen atom); 96.5
C-H: CC([CH]N)CCCc1ccccc1 + [H] (hydrogen atom); 92.5
C-C: [CH2]C(C)CN + [CH2]Cc1ccccc1; 89.3
C-C: [CH3] (methyl radical) + NC[CH]CCCc1ccccc1; 88.8
C-C: C[CH]CN + [CH2]CCc1ccccc1; 88.0
C-H: CC(CN)CC[CH]c1ccccc1 + [H] (hydrogen atom); 87.5
C-N: [CH2]C(C)CCCc1ccccc1 + [NH2] (amino radical); 85.7
C-C: C[CH]CCCc1ccccc1 + [CH2]N; 80.0
C-C: [CH2]CC(C)CN + [CH2]c1ccccc1 (benzyl radical); 77.2

CC(CN)CCF

C-F: [CH2]CC(C)CN + [F] (fluorine atom); 112.8
C-H: [CH2]C(CN)CCF + [H] (hydrogen atom); 101.0
N-H: CC(C[NH])CCF + [H] (hydrogen atom); 99.4
C-H: CC([CH]CF)CN + [H] (hydrogen atom); 99.3
C-H: CC(CN)C[CH]F + [H] (hydrogen atom); 98.9
C-H: C[C](CN)CCF + [H] (hydrogen atom); 96.1
C-H: CC([CH]N)CCF + [H] (hydrogen atom); 91.8
C-C: [CH2]C(C)CN + [CH2]F; 91.3
C-C: C[CH]CN + [CH2]CF; 88.7
C-C: [CH3] (methyl radical) + NC[CH]CCF; 88.1
C-N: [CH2]C(C)CCF + [NH2] (amino radical); 85.4
C-C: C[CH]CCF + [CH2]N; 80.3

CC(CN)CCN(C)C

C-H: [CH2]C(CN)CCN(C)C + [H] (hydrogen atom); 100.9
N-H: CC(C[NH])CCN(C)C + [H] (hydrogen atom); 98.9
C-H: CC([CH]CN(C)C)CN + [H] (hydrogen atom); 97.7
C-H: C[C](CN)CCN(C)C + [H] (hydrogen atom); 96.0
C-H: [CH2]N(C)CCC(C)CN + [H] (hydrogen atom); 93.7
C-H: CC([CH]N)CCN(C)C + [H] (hydrogen atom); 92.4
C-H: CC(CN)C[CH]N(C)C + [H] (hydrogen atom); 92.1
C-C: [CH3] (methyl radical) + CN(C)CC[CH]CN; 88.7
C-C: C[CH]CN + [CH2]CN(C)C; 88.0
C-N: [CH2]C(C)CCN(C)C + [NH2] (amino radical); 86.0
C-C: [CH2]C(C)CN + [CH2]N(C)C; 80.9
C-C: C[CH]CCN(C)C + [CH2]N; 80.8
C-N: [CH2]CC(C)CN + C[N]C; 79.5
C-N: C[N]CCC(C)CN + [CH3] (methyl radical); 78.3